## Tautomers, calculated (isolated molecules, 298.15 K, from a machine-learned potential, ±0.03 eV)

tautomer A: tautomer B, ΔH (A to B) (eV), ΔG (A to B) (eV), B at equilibrium (%)
CSCC(=O)Nc1cccc(C#N)c1: CSC=C(O)Nc1cccc(C#N)c1, 0.872, 0.876, <1
CSCC(=O)Nc1cccc(C#N)c1: CSCC(O)=Nc1cccc(C#N)c1, 0.550, 0.557, <1
CSCC(=O)Nc1cccc(C(=O)O)c1: CSC=C(O)Nc1cccc(C(=O)O)c1, 0.883, 0.883, <1
CSCC(=O)Nc1cccc(C(=O)O)c1: CSCC(O)=Nc1cccc(C(=O)O)c1, 0.575, 0.581, <1
CSCC(=O)Nc1cccc(C(C)=O)c1: C=C(O)c1cccc(NC(O)=CSC)c1, 1.458, 1.470, <1
CSCC(=O)Nc1cccc(C(C)=O)c1: CSCC(O)=Nc1cccc(C(C)=O)c1, 0.557, 0.563, <1
CSCC(=O)Nc1cccc(C(C)=O)c1: C=C(O)c1cccc(N=C(O)CSC)c1, 1.093, 1.114, <1
CSCC(=O)Nc1cccc(C(C)=O)c1: CSC=C(O)Nc1cccc(C(C)=O)c1, 0.874, 0.879, <1
CSCC(=O)Nc1cccc(C(F)(F)F)c1: CSCC(O)=Nc1cccc(C(F)(F)F)c1, 0.563, 0.570, <1
CSCC(=O)Nc1cccc(C(F)(F)F)c1: CSC=C(O)Nc1cccc(C(F)(F)F)c1, 0.860, 0.858, <1